**Conformers, computed (isolated molecules, atoms numbered as in the SMILES, hydrogens last, from a machine-learned potential, ±0.1 kcal/mol)**

CP(C)CC(C)(C)[C@]1(N)CCNCN1:

conformer	shape	ΔE (kcal/mol)
1	C1-P2-C4-C5 -166°; P2-C4-C5-C6 68°; C4-C5-C8-N9 -50°; C5-C8-N9-H29 -164°; C5 on C8 equatorial; N9 on C8 axial	0.00
2	C1-P2-C4-C5 -102°; P2-C4-C5-C6 58°; C4-C5-C8-N9 -53°; C5-C8-N9-H29 -161°; C5 on C8 equatorial; N9 on C8 axial	0.58
3	C1-P2-C4-C5 -88°; P2-C4-C5-C6 -179°; C4-C5-C8-N9 -45°; C5-C8-N9-H29 -165°; C5 on C8 equatorial; N9 on C8 axial	3.14
4	C1-P2-C4-C5 -167°; P2-C4-C5-C6 67°; C4-C5-C8-N9 -172°; C5-C8-N9-H29 -170°; C5 on C8 equatorial; N9 on C8 axial	3.41
5	C1-P2-C4-C5 167°; P2-C4-C5-C6 -68°; C4-C5-C8-N9 52°; C5-C8-N9-H29 175°; hydrogen bond N9-H···N12 2.29 Å	4.24

NCOC(=O)[C@H]1C[C@H]1NC(=O)[C@H]1C[C@H]2NCNC[C@@H]2[C@H](CCO)S1:

conformer	shape	ΔE (kcal/mol)
1	H25-N1-C2-O3 123°; N1-C2-O3-C4 -174°; C2-O3-C4-O5 4°; O3-C4-C6-C7 -1°; C7-C8-N9-C10 -58°; C10 on C12 equatorial; N15 on C14 equatorial; C18 on C19 equatorial; C21 on C20 axial; C13 on C14 equatorial; C20 on C19 equatorial; hydrogen bond N1-H···N15 2.25 Å	0.00
2	H25-N1-C2-O3 59°; N1-C2-O3-C4 72°; C2-O3-C4-O5 0°; O3-C4-C6-C7 147°; C7-C8-N9-C10 -124°; hydrogen bond N9-H···O5 2.09 Å	2.87
3	H25-N1-C2-O3 123°; N1-C2-O3-C4 -174°; C2-O3-C4-O5 4°; O3-C4-C6-C7 -1°; C7-C8-N9-C10 -59°; C10 on C12 equatorial; N15 on C14 equatorial; C18 on C19 equatorial; C21 on C20 axial; C13 on C14 equatorial; C20 on C19 equatorial; hydrogen bond N1-H···N15 2.24 Å	2.95
4	H25-N1-C2-O3 94°; N1-C2-O3-C4 -74°; C2-O3-C4-O5 3°; O3-C4-C6-C7 -14°; C7-C8-N9-C10 155°; C10 on C12 equatorial; N15 on C14 equatorial; C18 on C19 equatorial; C21 on C20 axial; C13 on C14 equatorial; C20 on C19 equatorial	4.36
5	H25-N1-C2-O3 61°; N1-C2-O3-C4 -178°; C2-O3-C4-O5 -1°; O3-C4-C6-C7 157°; C7-C8-N9-C10 -158°; hydrogen bond N9-H···O5 2.30 Å; hydrogen bond N15-H···O11 2.17 Å	7.00

NCOC(=O)[C@H]1C[C@H]1NC(=O)[C@@H]1C[C@@H]2NCNC[C@H]2[C@@H](CCO)S1:

conformer	shape	ΔE (kcal/mol)
1	H25-N1-C2-O3 56°; N1-C2-O3-C4 175°; C2-O3-C4-O5 -5°; O3-C4-C6-C7 -28°; C7-C8-N9-C10 164°; C10 on C12 equatorial; N15 on C14 equatorial; C18 on C19 equatorial; C21 on C20 axial; C13 on C14 equatorial; C20 on C19 equatorial; hydrogen bond N1-H···N15 2.29 Å	0.00
2	H25-N1-C2-O3 -61°; N1-C2-O3-C4 -174°; C2-O3-C4-O5 -7°; O3-C4-C6-C7 163°; C7-C8-N9-C10 131°	0.06
3	H25-N1-C2-O3 -120°; N1-C2-O3-C4 -70°; C2-O3-C4-O5 -3°; O3-C4-C6-C7 167°; C7-C8-N9-C10 161°; hydrogen bond O23-H···O5 1.81 Å	1.38
4	H25-N1-C2-O3 61°; N1-C2-O3-C4 180°; C2-O3-C4-O5 -1°; O3-C4-C6-C7 153°; C7-C8-N9-C10 -151°; hydrogen bond N9-H···O5 2.10 Å	4.66
5	H25-N1-C2-O3 -116°; N1-C2-O3-C4 179°; C2-O3-C4-O5 -1°; O3-C4-C6-C7 151°; C7-C8-N9-C10 -142°; C10 on C12 equatorial; N15 on C14 equatorial; C18 on C19 equatorial; C21 on C20 axial; C13 on C14 equatorial; C20 on C19 equatorial; hydrogen bond N9-H···O5 2.09 Å	5.34

SC[C@H](Br)[C@H]1CO1:

conformer	shape	ΔE (kcal/mol)
1	H8-S1-C2-C3 64°; S1-C2-C3-Br4 -69°; C2-C3-C5-C6 -143°	0.00
2	H8-S1-C2-C3 -68°; S1-C2-C3-Br4 65°; C2-C3-C5-C6 -143°	0.13
3	H8-S1-C2-C3 -54°; S1-C2-C3-Br4 -168°; C2-C3-C5-C6 -153°	0.44
4	H8-S1-C2-C3 82°; S1-C2-C3-Br4 65°; C2-C3-C5-C6 -138°	1.16
5	H8-S1-C2-C3 -74°; S1-C2-C3-Br4 -67°; C2-C3-C5-C6 -144°	1.39

SC[C@H](Br)[C@@H]1CO1:

conformer	shape	ΔE (kcal/mol)
1	H8-S1-C2-C3 -72°; S1-C2-C3-Br4 -171°; C2-C3-C5-C6 -98°	0.00
2	H8-S1-C2-C3 64°; S1-C2-C3-Br4 -73°; C2-C3-C5-C6 26°	0.03
3	H8-S1-C2-C3 -65°; S1-C2-C3-Br4 68°; C2-C3-C5-C6 -89°	0.50
4	H8-S1-C2-C3 73°; S1-C2-C3-Br4 -172°; C2-C3-C5-C6 138°	0.92
5	H8-S1-C2-C3 65°; S1-C2-C3-Br4 -68°; C2-C3-C5-C6 139°	1.23

Cc1sc(C(N)=O)nc1CN[C@H]1CSC[C@H]2CCCS[C@H]2N1:

conformer	shape	ΔE (kcal/mol)
1	S3-C4-C5-N6 -179°; C4-C5-N6-H26 -2°; N8-C9-C10-N11 58°; C9-C10-N11-C12 -115°; C10-N11-C12-C13 -75°; C15 on C16 equatorial; N22 on C21 axial; hydrogen bond N22-H···N8 2.19 Å	0.00
2	S3-C4-C5-N6 -179°; C4-C5-N6-H26 0°; N8-C9-C10-N11 73°; C9-C10-N11-C12 -178°; C10-N11-C12-C13 155°; C15 on C16 equatorial; N22 on C21 axial	1.87
3	S3-C4-C5-N6 -176°; C4-C5-N6-H26 -169°; N8-C9-C10-N11 -110°; C9-C10-N11-C12 73°; C10-N11-C12-C13 168°; C15 on C16 axial; N22 on C21 equatorial	2.19
4	S3-C4-C5-N6 -169°; C4-C5-N6-H26 7°; N8-C9-C10-N11 -79°; C9-C10-N11-C12 59°; C10-N11-C12-C13 55°; C15 on C16 axial; N22 on C21 equatorial	3.52
5	S3-C4-C5-N6 -180°; C4-C5-N6-H26 -3°; N8-C9-C10-N11 -108°; C9-C10-N11-C12 63°; C10-N11-C12-C13 61°	4.56